**Bond strengths (calculated, gas phase, 298.15 K, some bonds left out, ±1.9 kJ/mol)**

C1CON(C2CO2)C1

bond	radicals formed	bond dissociation enthalpy (kJ/mol)
C-N	C1C[N]OC1 + [CH]1CO1	308
C-H	[CH]1CCN(C2CO2)O1 + hydrogen atom ([H])	393
C-H	[CH]1CCON1C1CO1 + hydrogen atom ([H])	395
C-H	[CH]1CON(C2CO2)C1 + hydrogen atom ([H])	411
C-H	C1CON([C]2CO2)C1 + hydrogen atom ([H])	421
C-H	[CH]1OC1N1CCCO1 + hydrogen atom ([H])	425

C=C(C)N1CCCO1

bond	radicals formed	bond dissociation enthalpy (kJ/mol)
C-N	C=[C]C + C1C[N]OC1	320
C-H	[CH2]C(=C)N1CCCO1 + hydrogen atom ([H])	376
C-H	C=C(C)N1[CH]CCO1 + hydrogen atom ([H])	388
C-H	C=C(C)N1CC[CH]O1 + hydrogen atom ([H])	395
C-H	C=C(C)N1C[CH]CO1 + hydrogen atom ([H])	414
C-C	C=[C]N1CCCO1 + methyl radical ([CH3])	416
C-H	[CH]=C(C)N1CCCO1 + hydrogen atom ([H])	476

CC#CN1CCCO1

bond	radicals formed	bond dissociation enthalpy (kJ/mol)
C-H	[CH2]C#CN1CCCO1 + hydrogen atom ([H])	373
C-N	[C]#CC + C1C[N]OC1	393
C-H	CC#CN1CC[CH]O1 + hydrogen atom ([H])	399
C-H	CC#CN1[CH]CCO1 + hydrogen atom ([H])	402
C-H	CC#CN1C[CH]CO1 + hydrogen atom ([H])	416
C-C	methyl radical ([CH3]) + [C]#CN1CCCO1	440

CC(=O)CN1CCCO1

bond	radicals formed	bond dissociation enthalpy (kJ/mol)
C-N	[CH2]C(C)=O + C1C[N]OC1	251
C-C	acetyl radical (C[C]=O) + [CH2]N1CCCO1	328
C-H	CC(=O)[CH]N1CCCO1 + hydrogen atom ([H])	345
C-C	methyl radical ([CH3]) + O=[C]CN1CCCO1	362
C-H	[CH2]C(=O)CN1CCCO1 + hydrogen atom ([H])	402
C-H	CC(=O)CN1CC[CH]O1 + hydrogen atom ([H])	402
C-H	CC(=O)CN1[CH]CCO1 + hydrogen atom ([H])	403
C-H	CC(=O)CN1C[CH]CO1 + hydrogen atom ([H])	417

CC(=O)ON1CCCO1

bond	radicals formed	bond dissociation enthalpy (kJ/mol)
N-O	CC([O])=O + C1C[N]OC1	186
C-O	acetyl radical (C[C]=O) + [O]N1CCCO1	283
C-H	CC(=O)ON1CC[CH]O1 + hydrogen atom ([H])	405
C-H	CC(=O)ON1[CH]CCO1 + hydrogen atom ([H])	411
C-H	[CH2]C(=O)ON1CCCO1 + hydrogen atom ([H])	413
C-H	CC(=O)ON1C[CH]CO1 + hydrogen atom ([H])	417

CCN1CCCO1

bond	radicals formed	bond dissociation enthalpy (kJ/mol)
C-N	ethyl radical ([CH2]C) + C1C[N]OC1	276
C-C	methyl radical ([CH3]) + [CH2]N1CCCO1	358
C-H	CCN1[CH]CCO1 + hydrogen atom ([H])	395
C-H	CCN1CC[CH]O1 + hydrogen atom ([H])	396
C-H	C[CH]N1CCCO1 + hydrogen atom ([H])	398
C-H	CCN1C[CH]CO1 + hydrogen atom ([H])	416
C-H	[CH2]CN1CCCO1 + hydrogen atom ([H])	428

CN1CCCO1

bond	radicals formed	bond dissociation enthalpy (kJ/mol)
C-N	methyl radical ([CH3]) + C1C[N]OC1	273
C-H	CN1CC[CH]O1 + hydrogen atom ([H])	395
C-H	CN1[CH]CCO1 + hydrogen atom ([H])	399
C-H	[CH2]N1CCCO1 + hydrogen atom ([H])	400
C-H	CN1C[CH]CO1 + hydrogen atom ([H])	416